Proton affinities, calculated (gas phase, 298.15 K, machine-learned potential, ±0.02 eV)

**C#CC1CCC(O)CC1**

ion formed: atom; proton affinity (eV)
- C#CC1CCC([OH2+])CC1: O; 8.572

**CCOc1nnnn1C**

- CCOc1n[nH+]nn1C: N; 9.337
- CCOc1[nH+]nnn1C: N; 9.283
- CCOc1nn[nH+]n1C: N; 8.763
- CC[OH+]c1nnnn1C: O; 7.167